Bonds broken and formed, calculated (isolated molecules, 298.15 K, bond dissociation enthalpies in kcal/mol, machine-learned potential, ±0.6 kcal/mol)

CC(C)(C)COC(=O)C(N)Cc1ccccc1 + water (O) → methanol (CO) + CC(C)COC(=O)C(N)Cc1ccccc1: ΔH 17.4 kcal/mol
  broken: C-C in CC(C)(C)COC(=O)C(N)Cc1ccccc1 88.0, O-H in water (O) 118.6
  formed: C-O in methanol (CO) 91.8, C-H in CC(C)COC(=O)C(N)Cc1ccccc1 97.4

CC(C)(C)COC(=O)C(N)Cl + hydrogen bromide (Br) → CC(C)(C)CBr + NC(Cl)C(=O)O: ΔH -2.6 kcal/mol
  broken: C-O in CC(C)(C)COC(=O)C(N)Cl 94.7, Br-H in hydrogen bromide (Br) 87.2
  formed: C-Br in CC(C)(C)CBr 72.3, O-H in NC(Cl)C(=O)O 112.2

CC(C)(C)COC(=O)C(N)N + methane (C) → CC(N)N + CC(C)(C)COC=O: ΔH 7.5 kcal/mol
  broken: C-C in CC(C)(C)COC(=O)C(N)N 85.0, C-H in methane (C) 104.7
  formed: C-C in CC(N)N 83.4, C-H in CC(C)(C)COC=O 98.8

CC(C)(C)COC(=O)C(N)O + water (O) → hydroxylamine (NO) + CC(C)(C)COC(=O)CO: ΔH 46.1 kcal/mol
  broken: N-C in CC(C)(C)COC(=O)C(N)O 75.9, O-H in water (O) 118.6
  formed: N-O in hydroxylamine (NO) 63.6, C-H in CC(C)(C)COC(=O)CO 84.8

CC(C)(C)COC(=O)C(N)[N+](=O)[O-] + hydrogen ([H][H]) → neopentane (CC(C)(C)C) + NC(C(=O)O)[N+](=O)[O-]: ΔH -15.4 kcal/mol
  broken: C-O in CC(C)(C)COC(=O)C(N)[N+](=O)[O-] 95.8, H-H in hydrogen ([H][H]) 104.1
  formed: C-H in neopentane (CC(C)(C)C) 102.5, O-H in NC(C(=O)O)[N+](=O)[O-] 112.8

CC(C)C(N)C(=O)OCC(=O)O + ammonia (N) → CC(C)C(N)C(=O)OCN + formic acid (O=CO): ΔH 7.7 kcal/mol
  broken: C-C in CC(C)C(N)C(=O)OCC(=O)O 90.5, N-H in ammonia (N) 107.2
  formed: C-N in CC(C)C(N)C(=O)OCN 91.6, C-H in formic acid (O=CO) 98.4